# Bonds broken and formed (computed, isolated molecules, 298.15 K, bond dissociation enthalpies in kJ/mol, machine-learned potential, ±1.9 kJ/mol)

C=CCNC=C + hydrogen chloride, Cl -> C=CCNC=CCl + hydrogen, [H][H]: ΔH 59.3 kJ/mol
  broken: C-H in C=CCNC=C 471.4, Cl-H in hydrogen chloride, Cl 431.1
  formed: C-Cl in C=CCNC=CCl 407.8, H-H in hydrogen, [H][H] 435.4

CCOc1cnoc1C + hydrogen, [H][H] -> CCOc1cnoc1 + methane, C: ΔH -33.5 kJ/mol
  broken: C-C in CCOc1cnoc1C 469.6, H-H in hydrogen, [H][H] 435.4
  formed: C-H in CCOc1cnoc1 500.5, C-H in methane, C 438.0